# Isomers (calculated, gas phase, 298.15 K, ±1 kJ/mol)

## C10H11F3N2O

isomer	enthalpy above the lowest of these (kJ/mol)
CO/C(Cc1ccncc1)=N/CC(F)(F)F	0
CO/C(Cc1ccncc1)=N\CC(F)(F)F	12

## C8H11F3O

isomer	enthalpy above the lowest of these (kJ/mol)
FC(F)(F)O[C@H]1CCC[C@H]2C[C@H]21	0
FC(F)(F)O[C@H]1CCC[C@@H]2C[C@@H]21	2
FC(F)(F)O[C@H]1CCC[C@H]2C[C@@H]21	118
FC(F)(F)O[C@H]1CCC[C@@H]2C[C@H]21	124